## Conformers, computed (isolated molecules, atoms numbered as in the SMILES, hydrogens last, ±0.004 eV)

### Cl[C@H]1C[C@H]2NCN[C@H]2O[C@@H](Br)N1

| conformer | shape | relative energy (eV) |
| --- | --- | --- |
| 1 | differs in other angles | 0.000 |
| 2 | differs in other angles | 0.161 |
| 3 | differs in other angles | 0.208 |
| 4 | differs in other angles | 0.258 |
| 5 | differs in other angles | 0.310 |

### Cl[C@H]1C[C@H]2NCN[C@@H]2O[C@H](Br)N1

| conformer | shape | relative energy (eV) |
| --- | --- | --- |
| 1 | differs in other angles | 0.000 |
| 2 | differs in other angles | 0.157 |
| 3 | differs in other angles | 0.169 |
| 4 | differs in other angles | 0.222 |